Computed isomers (gas phase, 298.15 K, from a machine-learned potential, ±0.2 kcal/mol)

C8H12O3:

isomer                ΔH relative to the lowest isomer listed (kcal/mol)
C=C(CO/C=C/C)CC(=O)O  0.0
C=C(CO/C=C\C)CC(=O)O  0.1

C9H17NO:

isomer                        ΔH relative to the lowest isomer listed (kcal/mol)
C[C@@H]1C[C@@H](N(C)C)CCC1=O  0.0
C[C@@H]1C[C@H](N(C)C)CCC1=O   0.9

C10H16:

isomer                   ΔH relative to the lowest isomer listed (kcal/mol)
C#C[C@@H]1CCCC[C@@H]1CC  0.0
C#C[C@@H]1CCCC[C@H]1CC   0.2